**Calculated vibrations (isolated molecules, harmonic)**

c1nnnn1CS[C@H]1CN[C@@H]2CNCN[C@H]21, C8H15N7S

Harmonic vibrations (cm^-1): 38, 51, 64, 82, 124, 169, 181, 213, 239, 299, 344, 357, 378, 392, 401, 463, 517, 539, 613, 652, 662, 708, 725, 729, 776, 800, 837, 870, 884, 908, 910, 944, 978, 980, 985, 1003, 1023, 1043, 1064, 1090, 1116, 1122, 1144, 1154, 1169, 1177, 1191, 1197, 1225, 1238, 1264, 1278, 1289, 1297, 1317, 1319, 1328, 1339, 1348, 1376, 1384, 1411, 1421, 1439, 1444, 1469, 1485, 1495, 1508, 1508, 1523, 1525, 2934, 2977, 2987, 3034, 3043, 3070, 3082, 3102, 3103, 3109, 3156, 3292, 3493, 3520, 3531
Zero-point energy: 681.7 kJ/mol
Entropy at 298.15 K (vibrations below 60 cm^-1 counted as 60): 490.2 J/(mol K)
Rotational constants (GHz): 0.779, 0.367, 0.330

c1nnnn1CS[C@H]1CN[C@@H]2CNCN[C@@H]21, C8H15N7S

Harmonic vibrations (cm^-1): 22, 33, 43, 67, 112, 133, 178, 199, 234, 264, 325, 349, 370, 378, 406, 464, 551, 617, 647, 665, 695, 720, 730, 768, 788, 817, 837, 865, 867, 882, 903, 919, 934, 968, 978, 985, 1010, 1039, 1050, 1087, 1101, 1110, 1115, 1138, 1160, 1170, 1191, 1191, 1214, 1236, 1273, 1284, 1297, 1300, 1310, 1320, 1326, 1350, 1359, 1369, 1387, 1391, 1409, 1453, 1469, 1470, 1482, 1487, 1501, 1503, 1510, 1521, 2961, 2965, 3028, 3036, 3042, 3080, 3089, 3106, 3107, 3125, 3153, 3289, 3497, 3518, 3521
Zero-point energy: 680.7 kJ/mol
Entropy at 298.15 K (vibrations below 60 cm^-1 counted as 60): 497.9 J/(mol K)
Rotational constants (GHz): 1.071, 0.255, 0.241

c1nnsc1C[C@H]1CC[C@H]2OCCC[C@@H]2C1, C12H18N2OS

Harmonic vibrations (cm^-1): 25, 40, 47, 75, 125, 166, 198, 202, 254, 305, 334, 341, 360, 407, 424, 446, 460, 518, 538, 556, 583, 633, 648, 690, 738, 771, 840, 860, 863, 869, 885, 892, 919, 928, 952, 984, 1016, 1041, 1050, 1074, 1096, 1112, 1123, 1137, 1141, 1147, 1163, 1171, 1190, 1219, 1227, 1248, 1260, 1292, 1297, 1306, 1314, 1319, 1330, 1340, 1348, 1354, 1365, 1377, 1385, 1386, 1402, 1405, 1410, 1421, 1483, 1485, 1488, 1494, 1496, 1509, 1511, 1530, 2938, 2977, 2999, 3006, 3016, 3018, 3027, 3034, 3039, 3052, 3064, 3071, 3074, 3083, 3090, 3104, 3108, 3236
Zero-point energy: 767.3 kJ/mol
Entropy at 298.15 K (vibrations below 60 cm^-1 counted as 60): 498.9 J/(mol K)
Rotational constants (GHz): 1.008, 0.234, 0.212

c1nnsc1C[C@H]1CC[C@@H]2OCCC[C@H]2C1, C12H18N2OS

Harmonic vibrations (cm^-1): 23, 42, 51, 96, 137, 185, 203, 246, 253, 305, 332, 346, 366, 409, 425, 433, 473, 511, 526, 558, 585, 622, 648, 694, 739, 790, 844, 854, 864, 874, 887, 893, 923, 928, 935, 989, 1019, 1044, 1056, 1064, 1080, 1110, 1124, 1128, 1137, 1149, 1161, 1180, 1201, 1212, 1228, 1246, 1269, 1286, 1295, 1303, 1306, 1315, 1332, 1339, 1349, 1353, 1367, 1379, 1386, 1391, 1399, 1407, 1417, 1418, 1482, 1484, 1488, 1495, 1497, 1505, 1509, 1529, 2923, 2976, 2990, 2998, 3004, 3012, 3016, 3034, 3038, 3039, 3064, 3069, 3073, 3082, 3089, 3096, 3109, 3236
Zero-point energy: 767.3 kJ/mol
Entropy at 298.15 K (vibrations below 60 cm^-1 counted as 60): 493.8 J/(mol K)
Rotational constants (GHz): 1.055, 0.227, 0.204